## Bond lengths and angles, calculated (isolated molecules, atoms numbered as in the SMILES, hydrogens last)

### CC(C)(C)[C@H]1NC[C@H]2[C@@H]3S[C@@H]3C[C@H](OC(F)(F)F)[C@@H]2[C@@H]1O

| bond | length (Å) |
| --- | --- |
| C1-C2 | 1.531 |
| C2-C3 | 1.529 |
| C2-C4 | 1.528 |
| C2-C5 | 1.543 |
| C5-N6 | 1.460 |
| N6-C7 | 1.463 |
| C7-C8 | 1.530 |
| C8-C9 | 1.511 |
| C9-S10 | 1.820 |
| S10-C11 | 1.809 |
| C11-C12 | 1.514 |
| C12-C13 | 1.523 |
| C13-O14 | 1.458 |
| O14-C15 | 1.336 |
| C15-F16 | 1.321 |
| C15-F17 | 1.340 |
| C15-F18 | 1.337 |
| C13-C19 | 1.543 |
| C19-C20 | 1.535 |
| C20-O21 | 1.423 |
| C20-C5 | 1.544 |
| C19-C8 | 1.538 |
| C11-C9 | 1.486 |

| angle | value (degrees) |
| --- | --- |
| C1-C2-C3 | 107.8 |
| C1-C2-C4 | 109.1 |
| C1-C2-C5 | 109.2 |
| C3-C2-C4 | 109.5 |
| C3-C2-C5 | 109.5 |
| C4-C2-C5 | 111.7 |
| C2-C5-N6 | 111.1 |
| C2-C5-C20 | 113.6 |
| N6-C5-C20 | 108.6 |
| C5-N6-C7 | 112.5 |
| N6-C7-C8 | 109.4 |
| C7-C8-C9 | 113.6 |
| C7-C8-C19 | 108.8 |
| C9-C8-C19 | 112.0 |

### CC(C)(C)[C@H]1NC[C@@H]2[C@H]3S[C@H]3C[C@@H](OC(F)(F)F)[C@@H]2[C@@H]1O

| bond | length (Å) |
| --- | --- |
| C1-C2 | 1.533 |
| C2-C3 | 1.528 |
| C2-C4 | 1.531 |
| C2-C5 | 1.550 |
| C5-N6 | 1.468 |
| N6-C7 | 1.454 |
| C7-C8 | 1.527 |
| C8-C9 | 1.511 |
| C9-S10 | 1.815 |
| S10-C11 | 1.821 |
| C11-C12 | 1.521 |
| C12-C13 | 1.521 |
| C13-O14 | 1.460 |
| O14-C15 | 1.340 |
| C15-F16 | 1.337 |
| C15-F17 | 1.320 |
| C15-F18 | 1.339 |
| C13-C19 | 1.527 |
| C19-C20 | 1.535 |
| C20-O21 | 1.414 |
| C20-C5 | 1.539 |
| C19-C8 | 1.536 |
| C11-C9 | 1.486 |

| angle | value (degrees) |
| --- | --- |
| C1-C2-C3 | 108.8 |
| C1-C2-C4 | 106.9 |
| C1-C2-C5 | 109.6 |
| C3-C2-C4 | 109.9 |
| C3-C2-C5 | 111.5 |
| C4-C2-C5 | 110.0 |
| C2-C5-N6 | 110.5 |
| C2-C5-C20 | 114.6 |
| N6-C5-C20 | 104.7 |
| C5-N6-C7 | 113.7 |
| N6-C7-C8 | 110.1 |
| C7-C8-C9 | 109.9 |
| C7-C8-C19 | 110.3 |
| C9-C8-C19 | 113.1 |

### SCc1ccco1

| bond | length (Å) |
| --- | --- |
| S1-C2 | 1.824 |
| C2-C3 | 1.477 |
| C3:C4 | 1.357 |
| C4:C5 | 1.433 |
| C5:C6 | 1.353 |
| C6:O7 | 1.362 |
| O7:C3 | 1.363 |

| angle | value (degrees) |
| --- | --- |
| S1-C2-C3 | 113.7 |
| C2-C3-C4 | 133.6 |
| C2-C3-O7 | 116.2 |
| C4-C3-O7 | 110.2 |
| C3-C4-C5 | 106.4 |
| C4-C5-C6 | 106.0 |
| C5-C6-O7 | 110.6 |
| C6-O7-C3 | 106.9 |

### CC(=O)O[C@H]1CC[C@H]1CO

| bond | length (Å) |
| --- | --- |
| C1-C2 | 1.498 |
| C2=O3 | 1.209 |
| C2-O4 | 1.339 |
| O4-C5 | 1.441 |
| C5-C6 | 1.533 |
| C6-C7 | 1.546 |
| C7-C8 | 1.546 |
| C8-C9 | 1.510 |
| C9-O10 | 1.411 |
| C8-C5 | 1.549 |

| angle | value (degrees) |
| --- | --- |
| C1-C2-O3 | 125.0 |
| C1-C2-O4 | 111.4 |
| O3-C2-O4 | 123.7 |
| C2-O4-C5 | 116.2 |
| O4-C5-C6 | 106.8 |
| O4-C5-C8 | 112.8 |
| C6-C5-C8 | 88.4 |
| C5-C6-C7 | 88.7 |
| C6-C7-C8 | 88.1 |
| C7-C8-C9 | 119.3 |
| C7-C8-C5 | 88.1 |
| C9-C8-C5 | 121.1 |
| C8-C9-O10 | 113.1 |